Computed tautomeric equilibria (gas phase, 298.15 K, machine-learned potential, ±1.2 kJ/mol)

tautomer A: tautomer B | ΔH (A to B) (kJ/mol) | ΔG (A to B) (kJ/mol)
- NNc1nsc(F)n1: NN=c1nc(F)s[nH]1 | 74.4 | 73.3
- O=C1NCC1O: O=C1CNC1O | 62.4 | 63.7
- O=C1NCC1O: OC1=C(O)NC1 | 133.3 | 133.3
- O=C1NCC1O: OC1=NCC1O | 66.8 | 68.6
- O=C1NCC1O: OC1=CNC1O | 131.6 | 132.1
- COCCC(=S)OC: COCC=C(S)OC | 60.3 | 57.5